Conformers, computed (gas phase, atoms numbered as in the SMILES, hydrogens last, ±0.4 kJ/mol)

**N[C@]1(/C=N/O)CCc2nc(C(=O)OC(F)(F)F)ncc2[C@H]1O**

{"conformer": "1", "shape": "H23-N1-C2-C3 156°; N1-C2-C3-N4 -25°; C3-N4-O5-H26 -178°; N9-C10-C11-O12 -1°; C10-C11-O13-C14 179°; hydrogen bond O22-H···N1 2.30 Å", "relative_energy_kj_per_mol": 0.0}
{"conformer": "2", "shape": "H23-N1-C2-C3 52°; N1-C2-C3-N4 -103°; C3-N4-O5-H26 178°; N9-C10-C11-O12 2°; C10-C11-O13-C14 179°; hydrogen bond O22-H···N1 2.27 Å", "relative_energy_kj_per_mol": 0.1}
{"conformer": "3", "shape": "H23-N1-C2-C3 37°; N1-C2-C3-N4 -25°; C3-N4-O5-H26 -178°; N9-C10-C11-O12 -176°; C10-C11-O13-C14 -180°; hydrogen bond O22-H···N1 2.30 Å", "relative_energy_kj_per_mol": 0.5}
{"conformer": "4", "shape": "H23-N1-C2-C3 53°; N1-C2-C3-N4 -103°; C3-N4-O5-H26 178°; N9-C10-C11-O12 -157°; C10-C11-O13-C14 -178°; hydrogen bond O22-H···N1 2.27 Å", "relative_energy_kj_per_mol": 0.6}
{"conformer": "5", "shape": "H23-N1-C2-C3 66°; N1-C2-C3-N4 113°; C3-N4-O5-H26 -179°; N9-C10-C11-O12 1°; C10-C11-O13-C14 -179°; hydrogen bond O22-H···N4 2.05 Å", "relative_energy_kj_per_mol": 0.8}

**N[C@]1(/C=N\O)CCc2nc(C(=O)OC(F)(F)F)ncc2[C@H]1O**

{"conformer": "1", "shape": "H23-N1-C2-C3 53°; N1-C2-C3-N4 -61°; C3-N4-O5-H26 179°; N9-C10-C11-O12 -1°; C10-C11-O13-C14 179°; hydrogen bond N1-H···O5 2.18 Å; hydrogen bond O22-H···N1 2.27 Å", "relative_energy_kj_per_mol": 0.0}
{"conformer": "2", "shape": "H23-N1-C2-C3 69°; N1-C2-C3-N4 -61°; C3-N4-O5-H26 180°; N9-C10-C11-O12 2°; C10-C11-O13-C14 -180°", "relative_energy_kj_per_mol": 7.0}
{"conformer": "3", "shape": "H23-N1-C2-C3 -52°; N1-C2-C3-N4 59°; C3-N4-O5-H26 -178°; N9-C10-C11-O12 0°; C10-C11-O13-C14 -180°; hydrogen bond N1-H···O5 2.28 Å", "relative_energy_kj_per_mol": 7.6}
{"conformer": "4", "shape": "H23-N1-C2-C3 69°; N1-C2-C3-N4 53°; C3-N4-O5-H26 180°; N9-C10-C11-O12 0°; C10-C11-O13-C14 -180°; hydrogen bond N1-H···O5 2.16 Å", "relative_energy_kj_per_mol": 11.9}
{"conformer": "5", "shape": "H23-N1-C2-C3 58°; N1-C2-C3-N4 -54°; C3-N4-O5-H26 -180°; N9-C10-C11-O12 176°; C10-C11-O13-C14 -180°; hydrogen bond N1-H···O5 2.19 Å", "relative_energy_kj_per_mol": 12.7}